**Calculated electron affinities of radicals (isolated molecules, 298.15 K, ±2 kJ/mol)**

radical                             anion                                electron affinity (kJ/mol)
CC(=O)[CH]OC(=O)C=CC(C)(C)C         CC(=O)[CH-]OC(=O)C=CC(C)(C)C         183
[CH2]C(=O)COC(=O)C=CC(C)(C)C        [CH2-]C(=O)COC(=O)C=CC(C)(C)C        201
CC(=O)[CH]OC(=O)C=COC(F)(F)F        CC(=O)[CH-]OC(=O)C=COC(F)(F)F        205
[CH2]C(=O)CCOC(=O)C=CBr             [CH2-]C(=O)CCOC(=O)C=CBr             210
[CH2]C(=O)CC=CC(=O)OCC#CC           [CH2-]C(=O)CC=CC(=O)OCC#CC           215
[CH2]C(=O)COC(=O)C=COC(F)(F)F       [CH2-]C(=O)COC(=O)C=COC(F)(F)F       219
CC(=O)[CH]COC(=O)C=CBr              CC(=O)[CH-]COC(=O)C=CBr              231
[CH2]C(=O)CCOC(=O)C=Cc1ccc(C#N)cc1  [CH2-]C(=O)CCOC(=O)C=Cc1ccc(C#N)cc1  231
CC(=O)[CH]COC(=O)C=Cc1ccc(C#N)cc1   CC(=O)[CH-]COC(=O)C=Cc1ccc(C#N)cc1   235
CC#CCOC(=O)C=C[CH]C(C)=O            CC#CCOC(=O)C=C[CH-]C(C)=O            247